Geometry, calculated (gas phase, Å, at the energy minimum)

ONCO[C@H]1CN[C@@H]2CC[C@@H]21, C7H14N2O2

25
ONCO[C@H]1CN[C@@H]2CC[C@@H]21 C7H14N2O2
H -0.3344 -1.7926 1.7011
H 1.6673 1.7526 0.0562
H -0.5677 1.2807 -1.2308
C 1.9285 1.2511 -0.8830
H -1.9755 1.2925 2.0370
O 1.1360 0.1081 -1.0635
O 3.6311 0.3522 0.4155
H 0.2966 0.6716 1.3087
C -1.0000 -0.8696 -1.3320
C -0.8933 -1.2425 0.9495
C -0.5168 0.2622 0.7151
H -0.6239 -1.1798 -2.3033
H -2.5722 -1.0531 2.3952
N -0.8425 -1.9330 -0.3354
H 3.7611 -0.5857 0.2632
C -0.2393 0.3365 -0.7816
C -2.3166 -0.8071 1.3672
H -2.5165 1.1832 0.3601
H -2.0586 -0.6217 -1.4291
H 0.0855 -2.3227 -0.4486
H 1.7959 1.9482 -1.7196
H 3.8858 1.6574 -0.9987
C -1.9443 0.6793 1.1398
H -3.0901 -1.2027 0.7113
N 3.3037 0.8348 -0.8944

Rotational constants (GHz): 2.190, 0.629, 0.606

CC[C@H](Cc1cccs1)C(=O)O, C9H12O2S

24
CC[C@H](Cc1cccs1)C(=O)O C9H12O2S
H 1.5820 -1.6688 2.1425
H 0.3537 -0.6540 -1.8275
C 0.1055 3.4197 0.7610
C 0.4915 3.6471 -0.5270
O 0.1694 -3.1789 -1.6438
S 0.1061 2.3193 -1.5401
H 0.0258 -0.8645 2.0017
H -0.8862 1.7716 1.8655
C -0.6894 -2.3104 -1.0670
C 1.1097 -1.0609 0.1271
H 0.9714 4.5194 -0.9363
H -1.5990 -0.2755 0.4908
C -0.0611 -0.9549 -0.8618
H -1.9248 0.0607 -1.1871
H 0.2509 4.1306 1.5593
H 1.8589 -1.7263 -0.3005
H 1.5653 -0.0734 0.2091
O -1.8090 -2.6259 -0.7575
C -0.5840 1.4285 -0.2359
H 0.2080 -2.5284 1.4547
C -1.1330 0.0525 -0.4373
C -0.5089 2.1459 0.9250
H -0.3076 -4.0146 -1.7229
C 0.7045 -1.5587 1.5079

Rotational constants (GHz): 1.692, 0.451, 0.419

N#Cc1ccc(Cl)cc1CCc1nncc2ncccc12, C16H11ClN4

32
N#Cc1ccc(Cl)cc1CCc1nncc2ncccc12 C16H11ClN4
C -1.7875 0.1599 1.3901
H 0.1421 -0.5827 1.8980
H 0.4280 1.7403 1.0620
N 2.6829 0.8089 0.9805
H -0.4348 -1.0976 0.3174
C -0.3948 -0.2533 1.0087
C 0.3870 0.9041 0.3663
C -4.3855 0.9935 2.0959
H -5.3751 1.3116 2.3854
H 0.1772 -0.3532 -2.0859
H -4.8637 0.7157 0.0245
N 3.9652 -1.2915 -2.3273
N -2.2527 -0.3660 -2.0231
C 2.1323 -0.2335 -1.1215
C 1.2271 -0.6052 -2.1398
Cl -3.7197 1.3140 4.6856
C 4.3619 -0.2129 -0.2267
H 3.4868 -2.1790 -4.1013
C 1.7198 -1.3065 -3.2101
C -4.0965 0.6605 0.7827
H 1.0709 -1.6171 -4.0157
C -2.5225 -0.0929 -0.9296
C -2.8095 0.2478 0.4327
C -2.0902 0.5007 2.7045
H -0.1220 1.2382 -0.5390
H 5.4088 -0.4760 -0.3011
C 1.7992 0.4936 0.0636
H -1.3259 0.4446 3.4668
C 3.0950 -1.6252 -3.2570
C 3.4761 -0.5999 -1.2673
C -3.3736 0.9086 3.0447
N 3.9936 0.4505 0.8359

Rotational constants (GHz): 0.616, 0.137, 0.114

O/N=C/c1nc(C(F)F)ncc1F, C6H4F3N3O

17
O/N=C/c1nc(C(F)F)ncc1F C6H4F3N3O
H -2.6515 3.5841 -1.8859
N 0.2590 -2.0596 0.8132
C 1.1128 -1.0557 0.6402
C -0.4032 0.4021 -0.2371
N 0.8533 0.1463 0.1415
F 3.3632 -1.1669 -0.0059
H -1.7320 -2.6016 0.5572
H 0.2401 2.3910 -0.8413
C 2.5376 -1.3236 1.0548
H 2.6514 -2.3309 1.4475
C -1.3683 -0.5968 -0.0919
C -0.6264 1.7405 -0.7808
N -1.7880 2.1137 -1.1616
C -0.9985 -1.8160 0.4383
O -1.7399 3.4140 -1.6358
F -2.6303 -0.4062 -0.4525
F 2.9205 -0.4345 2.0001

Rotational constants (GHz): 1.380, 0.455, 0.365